Reaction enthalpies from bond strengths (computed, gas phase, 298.15 K, bond dissociation enthalpies in kJ/mol, from a machine-learned potential, ±2 kJ/mol)

N#CCCCCC[N+](=O)[O-] + water (O) → O=[N+]([O-])CCCCO + acetonitrile (CC#N)
Broken: C-C in N#CCCCCC[N+](=O)[O-] 347.9, O-H in water (O) 496.4
Formed: C-O in O=[N+]([O-])CCCCO 397.8, C-H in acetonitrile (CC#N) 403.1
ΔH = 844.3 - 800.9 = 43.4 kJ/mol

N#CCC(=O)C1CO1 + hydrogen bromide (Br) → O=C(CBr)C1CO1 + hydrogen cyanide (C#N)
Broken: C-C in N#CCC(=O)C1CO1 464.3, Br-H in hydrogen bromide (Br) 364.7
Formed: C-Br in O=C(CBr)C1CO1 255.2, C-H in hydrogen cyanide (C#N) 528.3
ΔH = 829.0 - 783.5 = 45.5 kJ/mol

NCc1ccc2cc(C(N)=O)oc2c1 + water (O) → NCc1ccc2cc(C(=O)O)oc2c1 + ammonia (N)
Broken: C-N in NCc1ccc2cc(C(N)=O)oc2c1 422.0, O-H in water (O) 496.4
Formed: C-O in NCc1ccc2cc(C(=O)O)oc2c1 454.2, N-H in ammonia (N) 448.6
ΔH = 918.4 - 902.8 = 15.6 kJ/mol